Enthalpies of isomers, calculated (isolated molecules, 298.15 K)

**C10H16F3NSi (±1 kJ/mol)**

| isomer | relative enthalpy (kJ/mol) |
| --- | --- |
| C#C[C@@H]1[C@@H](C(F)(F)F)CCN1[Si](C)(C)C | 0.0 |
| C#C[C@@H]1[C@H](C(F)(F)F)CCN1[Si](C)(C)C | 8.7 |

**C10H13NO2 (±2 kJ/mol)**

| isomer | relative enthalpy (kJ/mol) |
| --- | --- |
| CC(=O)Oc1cc(C(C)C)ccn1 | 0.0 |
| CC(=O)NCc1cccc(CO)c1 | 10.0 |
| CO[C@@H](C)NC(=O)c1ccccc1 | 23.7 |
| CC#CC[C@@H](C)OC(=O)CCC#N | 168.3 |

**C10H9N3O3S (±3 kJ/mol)**

| isomer | relative enthalpy (kJ/mol) |
| --- | --- |
| O=Cc1cc(S(=O)(=O)Nc2ccccc2)[nH]n1 | 0.0 |
| CCOc1cccc(OC(=O)c2nnsn2)c1 | 18.9 |
| NS(=O)(=O)c1cccc2c(/C=N/O)nccc12 | 48.3 |
| C#Cc1ncc(OCC)c(C#N)c1S(N)(=O)=O | 185.4 |
| C[S@@](=O)c1cc(-c2ccc([N+](=O)[O-])cc2)n[nH]1 | 256.7 |
| C#CON[C@@](C#N)(CCO)C(=O)c1cnsc1 | 380.0 |

**C14H13NO2 (±1.1 kJ/mol)**

| isomer | relative enthalpy (kJ/mol) |
| --- | --- |
| C=C[C@@H](OC/C=C/C=O)c1ccc(C#N)cc1 | 0.0 |
| C=C[C@@H](OC/C=C\C=O)c1ccc(C#N)cc1 | 8.9 |